**Bond lengths and angles (computed, gas phase, atoms numbered as in the SMILES, hydrogens last)**

CP(C)CSC(=O)CBr:

bond    length (Å)
C1-P2   1.834
P2-C3   1.831
P2-C4   1.850
C4-S5   1.808
S5-C6   1.764
C6=O7   1.206
C6-C8   1.511
C8-Br9  1.940
C1-H10  1.089
C1-H11  1.091
C1-H12  1.089
C3-H13  1.090
C3-H14  1.088
C3-H15  1.091
C4-H16  1.090
C4-H17  1.090
C8-H18  1.085
C8-H19  1.084

angle      value (degrees)
C1-P2-C3   99.6
C1-P2-C4   100.1
C3-P2-C4   101.3
P2-C4-S5   118.0
C4-S5-C6   99.8
S5-C6-O7   124.8
S5-C6-C8   112.6
O7-C6-C8   122.5
C6-C8-Br9  108.5

CC(C)[C@@H](F)C[SiH3]:

bond     length (Å)
C1-C2    1.524
C2-C3    1.523
C2-C4    1.519
C4-F5    1.405
C4-C6    1.515
C6-Si7   1.878
C1-H8    1.092
C1-H9    1.088
C1-H10   1.089
C2-H11   1.094
C3-H12   1.087
C3-H13   1.090
C3-H14   1.092
C4-H15   1.095
C6-H16   1.093
C6-H17   1.092
Si7-H18  1.478
Si7-H19  1.472
Si7-H20  1.477

angle      value (degrees)
C1-C2-C3   110.7
C1-C2-C4   110.5
C3-C2-C4   110.8
C2-C4-F5   108.1
C2-C4-C6   115.2
F5-C4-C6   107.7
C4-C6-Si7  113.2